Calculated tautomers (isolated molecules, 298.15 K, machine-learned potential, ±1.2 kJ/mol):

tautomer A	tautomer B	ΔH (A to B) (kJ/mol)	ΔG (A to B) (kJ/mol)
O=C(O)C1CS1	OC(O)=C1CS1	146	140